Conformers, computed (isolated molecules, atoms numbered as in the SMILES, hydrogens last, from a machine-learned potential, ±0.4 kJ/mol)

**CO[C@@H]1COC(=O)[C@H]1C1CCC1**

| conformer | shape | energy above the lowest (kJ/mol) |
| --- | --- | --- |
| 1 | C1-O2-C3-C4 -170°; C6-C8-C9-C10 48° | 0.00 |
| 2 | C1-O2-C3-C4 -170°; C6-C8-C9-C10 -67° | 0.44 |
| 3 | C1-O2-C3-C4 -79°; C6-C8-C9-C10 47° | 1.00 |
| 4 | C1-O2-C3-C4 -79°; C6-C8-C9-C10 -68° | 1.70 |
| 5 | C1-O2-C3-C4 -74°; C6-C8-C9-C10 47° | 1.90 |

**O=C(O)C/C=C/C(=O)OCc1ccncc1**

| conformer | shape | energy above the lowest (kJ/mol) |
| --- | --- | --- |
| 1 | O1-C2-O3-H17 0°; O1-C2-C4-C5 -7°; C2-C4-C5-C6 -130°; C5-C6-C7-O8 2°; C6-C7-O9-C10 178° | 0.00 |
| 2 | O1-C2-O3-H17 0°; O1-C2-C4-C5 12°; C2-C4-C5-C6 133°; C5-C6-C7-O8 -178°; C6-C7-O9-C10 -179° | 0.79 |
| 3 | O1-C2-O3-H17 0°; O1-C2-C4-C5 13°; C2-C4-C5-C6 134°; C5-C6-C7-O8 -175°; C6-C7-O9-C10 -178° | 0.88 |
| 4 | O1-C2-O3-H17 -1°; O1-C2-C4-C5 -9°; C2-C4-C5-C6 -130°; C5-C6-C7-O8 2°; C6-C7-O9-C10 179° | 1.24 |
| 5 | O1-C2-O3-H17 0°; O1-C2-C4-C5 -4°; C2-C4-C5-C6 -128°; C5-C6-C7-O8 4°; C6-C7-O9-C10 179° | 2.85 |

**C[C@@H]1[C@@H]2CCCCC[C@@H]2N(C(N)=O)CN1CN/C=C/c1ncn[nH]1**

| conformer | shape | energy above the lowest (kJ/mol) |
| --- | --- | --- |
| 1 | C9-N10-C11-N12 -19°; N10-C11-N12-H41 -167°; C14-N15-C16-N17 57°; N15-C16-N17-C18 75°; C16-N17-C18-C19 -155°; hydrogen bond N17-H···O13 2.03 Å | 0.00 |
| 2 | C9-N10-C11-N12 7°; N10-C11-N12-H41 167°; C14-N15-C16-N17 -72°; N15-C16-N17-C18 85°; C16-N17-C18-C19 -159°; hydrogen bond N24-H···O13 1.91 Å | 0.03 |
| 3 | C9-N10-C11-N12 5°; N10-C11-N12-H41 167°; C14-N15-C16-N17 -67°; N15-C16-N17-C18 88°; C16-N17-C18-C19 -157°; hydrogen bond N24-H···O13 1.98 Å | 5.74 |
| 4 | C9-N10-C11-N12 -25°; N10-C11-N12-H41 -168°; C14-N15-C16-N17 62°; N15-C16-N17-C18 47°; C16-N17-C18-C19 158°; hydrogen bond N24-H···O13 1.95 Å | 5.83 |
| 5 | C9-N10-C11-N12 18°; N10-C11-N12-H41 31°; C14-N15-C16-N17 -55°; N15-C16-N17-C18 103°; C16-N17-C18-C19 39°; hydrogen bond N24-H···O13 1.93 Å | 8.43 |

**C[C@@H]1[C@@H]2CCCCC[C@@H]2N(C(N)=O)CN1CN/C=C\c1ncn[nH]1**

| conformer | shape | energy above the lowest (kJ/mol) |
| --- | --- | --- |
| 1 | C9-N10-C11-N12 -31°; N10-C11-N12-H41 3°; C14-N15-C16-N17 67°; N15-C16-N17-C18 90°; C16-N17-C18-C19 -158°; hydrogen bond N17-H···O13 1.93 Å; hydrogen bond N24-H···O13 2.02 Å | 0.00 |
| 2 | C9-N10-C11-N12 -24°; N10-C11-N12-H41 -33°; C14-N15-C16-N17 -149°; N15-C16-N17-C18 59°; C16-N17-C18-C19 -164°; hydrogen bond N17-H···N21 2.03 Å | 11.11 |
| 3 | C9-N10-C11-N12 151°; N10-C11-N12-H41 -174°; C14-N15-C16-N17 -47°; N15-C16-N17-C18 96°; C16-N17-C18-C19 -166°; hydrogen bond N17-H···N21 2.00 Å | 11.48 |
| 4 | C9-N10-C11-N12 -180°; N10-C11-N12-H41 34°; C14-N15-C16-N17 -167°; N15-C16-N17-C18 60°; C16-N17-C18-C19 175°; hydrogen bond N17-H···N21 2.02 Å | 14.91 |
| 5 | C9-N10-C11-N12 24°; N10-C11-N12-H41 34°; C14-N15-C16-N17 67°; N15-C16-N17-C18 59°; C16-N17-C18-C19 -164°; hydrogen bond N17-H···N21 2.01 Å | 19.43 |

**C[C@@H]1[C@@H]2CCCCC[C@H]2N(C(N)=O)CN1CN/C=C/c1ncn[nH]1**

| conformer | shape | energy above the lowest (kJ/mol) |
| --- | --- | --- |
| 1 | C9-N10-C11-N12 -170°; N10-C11-N12-H41 22°; C14-N15-C16-N17 58°; N15-C16-N17-C18 60°; C16-N17-C18-C19 -17°; hydrogen bond N24-H···O13 2.14 Å | 0.00 |
| 2 | C9-N10-C11-N12 145°; N10-C11-N12-H41 -176°; C14-N15-C16-N17 170°; N15-C16-N17-C18 176°; C16-N17-C18-C19 -10° | 15.34 |
| 3 | C9-N10-C11-N12 -36°; N10-C11-N12-H41 -167°; C14-N15-C16-N17 70°; N15-C16-N17-C18 178°; C16-N17-C18-C19 4°; hydrogen bond N17-H···O13 2.26 Å | 15.65 |
| 4 | C9-N10-C11-N12 153°; N10-C11-N12-H41 -46°; C14-N15-C16-N17 71°; N15-C16-N17-C18 55°; C16-N17-C18-C19 -149° | 15.78 |
| 5 | C9-N10-C11-N12 -177°; N10-C11-N12-H41 -167°; C14-N15-C16-N17 61°; N15-C16-N17-C18 -178°; C16-N17-C18-C19 12° | 18.48 |

**Clc1ccccc1OC[C@@H]1C[C@@H]2[C@H]3CCC[C@@H]3N[C@H]2C1**

| conformer | shape | energy above the lowest (kJ/mol) |
| --- | --- | --- |
| 1 | C6-C7-O8-C9 -2°; C7-O8-C9-C10 -179°; O8-C9-C10-C11 63° | 0.00 |
| 2 | C6-C7-O8-C9 1°; C7-O8-C9-C10 180°; O8-C9-C10-C11 64° | 0.01 |
| 3 | C6-C7-O8-C9 3°; C7-O8-C9-C10 178°; O8-C9-C10-C11 -57° | 4.75 |
| 4 | C6-C7-O8-C9 -2°; C7-O8-C9-C10 -179°; O8-C9-C10-C11 -60° | 4.86 |
| 5 | C6-C7-O8-C9 -3°; C7-O8-C9-C10 -178°; O8-C9-C10-C11 -175° | 5.23 |